## Calculated deprotonation enthalpies (isolated molecules, 298.15 K, ±2 kJ/mol)

### CCc1ccc2ccc(CN)nc2c1

ion formed                atom  deprotonation enthalpy (kJ/mol)
CCc1ccc2ccc(C[NH-])nc2c1  N     1610

### CCc1ccc2ccc(CO)cc2n1

ion formed               atom  deprotonation enthalpy (kJ/mol)
CCc1ccc2ccc(C[O-])cc2n1  O     1534